Conformers, calculated (gas phase, atoms numbered as in the SMILES, hydrogens last, machine-learned potential, ±0.004 eV)

**C=C(C)C#CCOC**

{"conformer": "1", "shape": "C5-C6-O7-C8 -66°", "energy_above_the_lowest_ev": 0.000}
{"conformer": "2", "shape": "C5-C6-O7-C8 180°", "energy_above_the_lowest_ev": 0.046}

**C=C(C)C#CCOC(C)=O**

{"conformer": "1", "shape": "C5-C6-O7-C8 80°; C6-O7-C8-C9 -177°", "energy_above_the_lowest_ev": 0.000}
{"conformer": "2", "shape": "C5-C6-O7-C8 -179°; C6-O7-C8-C9 -179°", "energy_above_the_lowest_ev": 0.001}
{"conformer": "3", "shape": "C5-C6-O7-C8 180°; C6-O7-C8-C9 180°", "energy_above_the_lowest_ev": 0.003}
{"conformer": "4", "shape": "C5-C6-O7-C8 -179°; C6-O7-C8-C9 180°", "energy_above_the_lowest_ev": 0.004}
{"conformer": "5", "shape": "C5-C6-O7-C8 -75°; C6-O7-C8-C9 -7°", "energy_above_the_lowest_ev": 0.281}

**C=C(C)C#CC[S@](C)=O**

{"conformer": "1", "shape": "C5-C6-S7-C8 -66°", "energy_above_the_lowest_ev": 0.000}
{"conformer": "2", "shape": "C5-C6-S7-C8 56°", "energy_above_the_lowest_ev": 0.047}
{"conformer": "3", "shape": "C5-C6-S7-C8 -179°", "energy_above_the_lowest_ev": 0.090}
{"conformer": "4", "shape": "C5-C6-S7-C8 -178°", "energy_above_the_lowest_ev": 0.096}

**C=C(C)CC#C[C@H]1CO1**

{"conformer": "1", "shape": "C1-C2-C4-C5 -2°", "energy_above_the_lowest_ev": 0.000}
{"conformer": "2", "shape": "C1-C2-C4-C5 1°", "energy_above_the_lowest_ev": 0.006}
{"conformer": "3", "shape": "C1-C2-C4-C5 -120°", "energy_above_the_lowest_ev": 0.012}
{"conformer": "4", "shape": "C1-C2-C4-C5 120°", "energy_above_the_lowest_ev": 0.013}
{"conformer": "5", "shape": "C1-C2-C4-C5 -120°", "energy_above_the_lowest_ev": 0.019}

**C=C(C)CC#CCCO**

{"conformer": "1", "shape": "C1-C2-C4-C5 2°; C6-C7-C8-O9 60°; C7-C8-O9-H21 -54°", "energy_above_the_lowest_ev": 0.000}
{"conformer": "2", "shape": "C1-C2-C4-C5 -1°; C6-C7-C8-O9 -60°; C7-C8-O9-H21 55°", "energy_above_the_lowest_ev": 0.010}
{"conformer": "3", "shape": "C1-C2-C4-C5 -118°; C6-C7-C8-O9 60°; C7-C8-O9-H21 -54°", "energy_above_the_lowest_ev": 0.013}
{"conformer": "4", "shape": "C1-C2-C4-C5 -121°; C6-C7-C8-O9 59°; C7-C8-O9-H21 -55°", "energy_above_the_lowest_ev": 0.022}
{"conformer": "5", "shape": "C1-C2-C4-C5 1°; C6-C7-C8-O9 180°; C7-C8-O9-H21 180°", "energy_above_the_lowest_ev": 0.063}

**C=C(C)CC#Cc1ccc([N+](=O)[O-])cc1**

{"conformer": "1", "shape": "C1-C2-C4-C5 -2°; C9-C10-N11-O12 1°", "energy_above_the_lowest_ev": 0.000}
{"conformer": "2", "shape": "C1-C2-C4-C5 -120°; C9-C10-N11-O12 180°", "energy_above_the_lowest_ev": 0.008}